# Conformers (computed, isolated molecules, atoms numbered as in the SMILES, hydrogens last, ±0.4 kJ/mol)

## O=C(O)[C@H]1COCC[C@@H]1/C(=C\c1ccccc1)NO

conformer: shape | relative energy (kJ/mol)
1: O1-C2-O3-H20 0°; O1-C2-C4-C5 -90°; C8-C9-C10-C11 95°; C10-C11-C12-C13 -126°; C9-C10-N18-O19 163°; C2 on C4 equatorial; C10 on C9 equatorial | 0.00
2: O1-C2-O3-H20 1°; O1-C2-C4-C5 -88°; C8-C9-C10-C11 -78°; C10-C11-C12-C13 -100°; C9-C10-N18-O19 -161°; C2 on C4 equatorial; C10 on C9 equatorial | 12.38
3: O1-C2-O3-H20 1°; O1-C2-C4-C5 -78°; C8-C9-C10-C11 -73°; C10-C11-C12-C13 -98°; C9-C10-N18-O19 -162°; C2 on C4 equatorial; C10 on C9 equatorial | 12.41
4: O1-C2-O3-H20 1°; O1-C2-C4-C5 -121°; C8-C9-C10-C11 -62°; C10-C11-C12-C13 83°; C9-C10-N18-O19 167°; hydrogen bond N18-H···O1 2.29 Å | 19.98
5: O1-C2-O3-H20 0°; O1-C2-C4-C5 149°; C8-C9-C10-C11 117°; C10-C11-C12-C13 -132°; C9-C10-N18-O19 -33°; C2 on C4 equatorial; C10 on C9 equatorial | 20.11

## O=C(O)[C@H]1COCO[C@H]1CNC1(/C=N\c2ncsn2)CCCC1

1: O1-C2-O3-H24 -15°; O1-C2-C4-C5 -10°; O8-C9-C10-N11 44°; C9-C10-N11-C12 179°; C10-N11-C12-C13 -172°; C2 on C4 axial; C10 on C9 equatorial | 0.00
2: O1-C2-O3-H24 1°; O1-C2-C4-C5 -109°; O8-C9-C10-N11 -175°; C9-C10-N11-C12 -161°; C10-N11-C12-C13 80°; C2 on C4 axial; C10 on C9 equatorial | 5.05
3: O1-C2-O3-H24 3°; O1-C2-C4-C5 -180°; O8-C9-C10-N11 172°; C9-C10-N11-C12 177°; C10-N11-C12-C13 -58°; C2 on C4 equatorial; C10 on C9 axial; hydrogen bond N11-H···N16 2.09 Å | 6.37
4: O1-C2-O3-H24 1°; O1-C2-C4-C5 -120°; O8-C9-C10-N11 176°; C9-C10-N11-C12 -173°; C10-N11-C12-C13 174°; C2 on C4 axial; C10 on C9 equatorial | 6.65
5: O1-C2-O3-H24 0°; O1-C2-C4-C5 96°; O8-C9-C10-N11 -63°; C9-C10-N11-C12 168°; C10-N11-C12-C13 -60°; C2 on C4 axial; C10 on C9 equatorial | 7.59

## O=C(O)[C@H]1COCO[C@@H]1CNC1(/C=N\c2ncsn2)CCCC1

1: O1-C2-O3-H24 -3°; O1-C2-C4-C5 -55°; O8-C9-C10-N11 178°; C9-C10-N11-C12 -117°; C10-N11-C12-C13 -59°; C2 on C4 equatorial; C10 on C9 equatorial; hydrogen bond N11-H···N19 2.23 Å | 0.00
2: O1-C2-O3-H24 -176°; O1-C2-C4-C5 -19°; O8-C9-C10-N11 -77°; C9-C10-N11-C12 177°; C10-N11-C12-C13 168°; C2 on C4 equatorial; C10 on C9 equatorial; hydrogen bond O3-H···N11 1.93 Å; hydrogen bond N11-H···N19 2.17 Å | 0.17
3: O1-C2-O3-H24 0°; O1-C2-C4-C5 -50°; O8-C9-C10-N11 64°; C9-C10-N11-C12 177°; C10-N11-C12-C13 59°; C2 on C4 equatorial; C10 on C9 equatorial; hydrogen bond N11-H···N19 2.25 Å | 7.28
4: O1-C2-O3-H24 1°; O1-C2-C4-C5 -154°; O8-C9-C10-N11 58°; C9-C10-N11-C12 166°; C10-N11-C12-C13 -57°; C2 on C4 axial; C10 on C9 axial | 10.59
5: O1-C2-O3-H24 1°; O1-C2-C4-C5 -152°; O8-C9-C10-N11 171°; C9-C10-N11-C12 -169°; C10-N11-C12-C13 63°; C2 on C4 axial; C10 on C9 axial; hydrogen bond N11-H···N16 2.24 Å | 10.68

## O=C(O)[C@H]1CS[C@H](S(=O)(=O)N[C@H]2CCCSC2)[C@H](O)C1

1: O1-C2-O3-H21 0°; O1-C2-C4-C5 -108°; S6-C7-S8-O9 48°; C7-S8-N11-C12 -94°; S8-N11-C12-C13 144°; C2 on C4 equatorial; S8 on C7 equatorial; O19 on C18 axial; N11 on C12 axial; hydrogen bond O19-H···O10 1.96 Å | 0.00
2: O1-C2-O3-H21 0°; O1-C2-C4-C5 -113°; S6-C7-S8-O9 -137°; C7-S8-N11-C12 -98°; S8-N11-C12-C13 112°; C2 on C4 equatorial; S8 on C7 equatorial; O19 on C18 axial; N11 on C12 axial; hydrogen bond O19-H···O9 2.20 Å | 1.60
3: O1-C2-O3-H21 0°; O1-C2-C4-C5 111°; S6-C7-S8-O9 61°; C7-S8-N11-C12 104°; S8-N11-C12-C13 77°; C2 on C4 equatorial; S8 on C7 equatorial; O19 on C18 axial; N11 on C12 axial; hydrogen bond O19-H···O10 1.95 Å | 5.35
4: O1-C2-O3-H21 0°; O1-C2-C4-C5 -127°; S6-C7-S8-O9 -148°; C7-S8-N11-C12 -76°; S8-N11-C12-C13 148°; hydrogen bond O19-H···O9 2.04 Å | 9.74
5: O1-C2-O3-H21 1°; O1-C2-C4-C5 9°; S6-C7-S8-O9 52°; C7-S8-N11-C12 -94°; S8-N11-C12-C13 156°; hydrogen bond O19-H···O10 1.89 Å | 16.34

## O=C(O)[C@H]1CS[C@H](S(=O)(=O)N[C@H]2CCCSC2)[C@@H](O)C1

1: O1-C2-O3-H21 -1°; O1-C2-C4-C5 -11°; S6-C7-S8-O9 56°; C7-S8-N11-C12 99°; S8-N11-C12-C13 93°; C2 on C4 equatorial; S8 on C7 equatorial; O19 on C18 equatorial; N11 on C12 equatorial; hydrogen bond O19-H···O10 1.90 Å | 0.00
2: O1-C2-O3-H21 0°; O1-C2-C4-C5 -112°; S6-C7-S8-O9 51°; C7-S8-N11-C12 -99°; S8-N11-C12-C13 153°; C2 on C4 equatorial; S8 on C7 equatorial; O19 on C18 equatorial; N11 on C12 equatorial; hydrogen bond O19-H···O10 1.91 Å | 4.69
3: O1-C2-O3-H21 0°; O1-C2-C4-C5 -110°; S6-C7-S8-O9 179°; C7-S8-N11-C12 85°; S8-N11-C12-C13 96°; C2 on C4 equatorial; S8 on C7 equatorial; O19 on C18 equatorial; N11 on C12 equatorial; hydrogen bond O19-H···O9 1.94 Å | 6.82
4: O1-C2-O3-H21 -5°; O1-C2-C4-C5 -14°; S6-C7-S8-O9 -165°; C7-S8-N11-C12 98°; S8-N11-C12-C13 92°; hydrogen bond O19-H···O9 2.07 Å | 14.58
5: O1-C2-O3-H21 -5°; O1-C2-C4-C5 -14°; S6-C7-S8-O9 -164°; C7-S8-N11-C12 -104°; S8-N11-C12-C13 156°; hydrogen bond O19-H···O9 2.05 Å | 18.21

## O=C(O)[C@H]1CS[C@H](S(=O)(=O)N[C@@H]2CCCSC2)[C@H](O)C1

1: O1-C2-O3-H21 0°; O1-C2-C4-C5 -10°; S6-C7-S8-O9 161°; C7-S8-N11-C12 -92°; S8-N11-C12-C13 -92°; C2 on C4 equatorial; S8 on C7 equatorial; O19 on C18 axial; N11 on C12 axial; hydrogen bond O19-H···O10 1.98 Å | 0.00
2: O1-C2-O3-H21 1°; O1-C2-C4-C5 -135°; S6-C7-S8-O9 -77°; C7-S8-N11-C12 -74°; S8-N11-C12-C13 -96°; C2 on C4 axial; S8 on C7 axial; O19 on C18 equatorial; N11 on C12 equatorial; hydrogen bond N11-H···O19 2.15 Å | 6.26
3: O1-C2-O3-H21 0°; O1-C2-C4-C5 -109°; S6-C7-S8-O9 -81°; C7-S8-N11-C12 -94°; S8-N11-C12-C13 -80°; C2 on C4 equatorial; S8 on C7 equatorial; O19 on C18 axial; N11 on C12 axial; hydrogen bond O19-H···O9 1.96 Å | 9.07
4: O1-C2-O3-H21 0°; O1-C2-C4-C5 36°; S6-C7-S8-O9 -78°; C7-S8-N11-C12 -73°; S8-N11-C12-C13 -95°; C2 on C4 axial; S8 on C7 axial; O19 on C18 equatorial; N11 on C12 equatorial; hydrogen bond N11-H···O19 2.17 Å | 12.58
5: O1-C2-O3-H21 178°; O1-C2-C4-C5 -20°; S6-C7-S8-O9 -84°; C7-S8-N11-C12 -94°; S8-N11-C12-C13 -79°; C2 on C4 equatorial; S8 on C7 equatorial; O19 on C18 axial; N11 on C12 axial; hydrogen bond O19-H···O9 1.93 Å | 26.49